Bonds broken and formed (calculated, isolated molecules, 298.15 K, bond dissociation enthalpies in kJ/mol, from a machine-learned potential, ±2 kJ/mol)

CN(C)C1CCCC(C2CC2)C1 + BrBr -> BrC1CC1 + CN(C)C1CCCC(Br)C1; broken C-C in CN(C)C1CCCC(C2CC2)C1 411.3, Br-Br in BrBr 192.5; formed C-Br in BrC1CC1 324.3, C-Br in CN(C)C1CCCC(Br)C1 303.3; ΔH 603.8 - 627.6 = -23.8 kJ/mol

CC(C)c1ccnc(CN)c1 + N -> CC(C)c1ccnc(N)c1 + CN; broken C-C in CC(C)c1ccnc(CN)c1 385.7, N-H in N 448.6; formed C-N in CC(C)c1ccnc(N)c1 438.7, C-H in CN 387.8; ΔH 834.3 - 826.5 = 7.8 kJ/mol

ON=Cn1cc(F)nn1 + [H][H] -> F + ON=Cn1ccnn1; broken F-C in ON=Cn1cc(F)nn1 540.2, H-H in [H][H] 435.4; formed F-H in F 570.3, C-H in ON=Cn1ccnn1 502.7; ΔH 975.6 - 1073.0 = -97.4 kJ/mol

CNC(=O)C(C)S + OO -> CNO + CC(S)C(=O)O; broken N-C in CNC(=O)C(C)S 408.9, O-O in OO 209.5; formed N-O in CNO 263.8, C-O in CC(S)C(=O)O 455.2; ΔH 618.4 - 719.0 = -100.6 kJ/mol